Calculated interaction energies (gas phase, molecules kept rigid in the shapes that they have in contact, zero with the same shapes far apart, ±0.1 kcal/mol)

OO and [H][H], O···H

distance (Å)  interaction energy (kcal/mol)
2.28          -0.3
2.48          -0.9
2.68          -1.1
2.88          -1.0
3.08          -0.9
3.38          -0.6
3.68          -0.4
4.18          -0.2
4.68          -0.1
5.68          0.0
6.68          0.0
8.68          0.0

O=[N+]([O-])CP and c1ccccc1, P···C

distance (Å)  interaction energy (kcal/mol)
3.52          -3.0
3.72          -4.8
3.92          -5.2
4.12          -5.0
4.32          -4.4
4.62          -3.5
4.92          -2.6
5.42          -1.6
5.92          -0.9
6.92          -0.3
7.92          -0.1
9.92          0.0

C=O and Fc1ccccc1, O···C

distance (Å)  interaction energy (kcal/mol)
3.02          -1.0
3.22          -2.8
3.42          -3.2
3.62          -3.0
3.82          -2.6
4.12          -2.0
4.42          -1.5
4.92          -0.9
5.42          -0.6
6.42          -0.3
7.42          -0.2
9.42          -0.1